**Calculated acidities (isolated molecules, 298.15 K, ±0.5 kcal/mol)**

**FC(F)(F)c1ccc(Br)[nH]1**

ion formed: atom, deprotonation enthalpy (kcal/mol)
- FC(F)(F)c1ccc(Br)[n-]1: N, 332.3

**FC(F)(F)c1ccc(Cl)[nH]1**

- FC(F)(F)c1ccc(Cl)[n-]1: N, 333.0

**FC(F)(F)c1ccc(S)[nH]1**

- FC(F)(F)c1ccc([S-])[nH]1: S, 330.8
- FC(F)(F)c1ccc(S)[n-]1: N, 336.3